Conformers, computed (isolated molecules, atoms numbered as in the SMILES, hydrogens last, ±0.4 kJ/mol)

[SiH3][C@@H]1C[C@@H]1/C=C/Br

conformer,shape,ΔE (kJ/mol)
1,C3-C4-C5-C6 149°,0.0
2,C3-C4-C5-C6 23°,2.9

[SiH3][C@@H]1C[C@H]1/C=C\Br

conformer,shape,ΔE (kJ/mol)
1,C3-C4-C5-C6 -150°,0.0
2,C3-C4-C5-C6 35°,13.4

[SiH3][C@@H]1C[C@@H]1/C=C\CCl

conformer,shape,ΔE (kJ/mol)
1,C3-C4-C5-C6 150°; C5-C6-C7-Cl8 110°,0.0
2,C3-C4-C5-C6 -158°; C5-C6-C7-Cl8 -112°,1.9
3,C3-C4-C5-C6 47°; C5-C6-C7-Cl8 -110°,2.6
4,C3-C4-C5-C6 65°; C5-C6-C7-Cl8 107°,6.6